Computed bond dissociation enthalpies (gas phase, 298.15 K, from a machine-learned potential, ±2 kJ/mol)

C=Cc1cccc(O)c1

bond: radicals formed; bond dissociation enthalpy (kJ/mol)
O-H: C=Cc1cccc([O])c1 + hydrogen atom, [H]; 368
C-H: C=[C]c1cccc(O)c1 + hydrogen atom, [H]; 432
C-H: [CH]=Cc1cccc(O)c1 + hydrogen atom, [H]; 464
C-O: C=Cc1c[c]ccc1 + hydroxyl radical, [OH]; 466
C-H: C=Cc1c[c]cc(O)c1 + hydrogen atom, [H]; 472
C-H: C=Cc1[c]c(O)ccc1 + hydrogen atom, [H]; 472
C-H: C=Cc1cc[c]c(O)c1 + hydrogen atom, [H]; 475
C-H: C=Cc1[c]ccc(O)c1 + hydrogen atom, [H]; 477
C-C: vinyl radical, [CH]=C + Oc1c[c]ccc1; 485

C=Cc1cccc(P(C)C)c1

C-P: C=Cc1cccc([P]C)c1 + methyl radical, [CH3]; 293
C-P: C=Cc1c[c]ccc1 + C[P]C; 356
C-H: [CH2]P(C)c1cccc(C=C)c1 + hydrogen atom, [H]; 406
C-H: C=[C]c1cccc(P(C)C)c1 + hydrogen atom, [H]; 432
C-H: C=Cc1[c]c(P(C)C)ccc1 + hydrogen atom, [H]; 463
C-H: [CH]=Cc1cccc(P(C)C)c1 + hydrogen atom, [H]; 464
C-H: C=Cc1cc[c]c(P(C)C)c1 + hydrogen atom, [H]; 467
C-H: C=Cc1[c]ccc(P(C)C)c1 + hydrogen atom, [H]; 469
C-H: C=Cc1c[c]cc(P(C)C)c1 + hydrogen atom, [H]; 469
C-C: vinyl radical, [CH]=C + CP(C)c1c[c]ccc1; 483

C=Cc1cccc(S(C)(=O)=O)c1

C-S: C=Cc1cccc([S](=O)=O)c1 + methyl radical, [CH3]; 300
C-S: C=Cc1c[c]ccc1 + C[S](=O)=O; 347
C-H: C=[C]c1cccc(S(C)(=O)=O)c1 + hydrogen atom, [H]; 434
C-H: [CH2]S(=O)(=O)c1cccc(C=C)c1 + hydrogen atom, [H]; 436
C-H: [CH]=Cc1cccc(S(C)(=O)=O)c1 + hydrogen atom, [H]; 465
C-H: C=Cc1[c]ccc(S(C)(=O)=O)c1 + hydrogen atom, [H]; 471
C-H: C=Cc1c[c]cc(S(C)(=O)=O)c1 + hydrogen atom, [H]; 474
C-H: C=Cc1[c]c(S(C)(=O)=O)ccc1 + hydrogen atom, [H]; 477
C-H: C=Cc1cc[c]c(S(C)(=O)=O)c1 + hydrogen atom, [H]; 480
C-C: vinyl radical, [CH]=C + CS(=O)(=O)c1c[c]ccc1; 487

C=Cc1cccc(S(C)=O)c1

C-S: C=Cc1cccc([S]=O)c1 + methyl radical, [CH3]; 215
C-S: C=Cc1c[c]ccc1 + C[S]=O; 276
C-H: [CH2]S(=O)c1cccc(C=C)c1 + hydrogen atom, [H]; 428
C-H: C=[C]c1cccc(S(C)=O)c1 + hydrogen atom, [H]; 434
C-H: [CH]=Cc1cccc(S(C)=O)c1 + hydrogen atom, [H]; 465
C-H: C=Cc1[c]c(S(C)=O)ccc1 + hydrogen atom, [H]; 470
C-H: C=Cc1[c]ccc(S(C)=O)c1 + hydrogen atom, [H]; 472
C-H: C=Cc1c[c]cc(S(C)=O)c1 + hydrogen atom, [H]; 472
C-H: C=Cc1cc[c]c(S(C)=O)c1 + hydrogen atom, [H]; 473
C-C: vinyl radical, [CH]=C + CS(=O)c1c[c]ccc1; 486